Computed tautomers (isolated molecules, 298.15 K, machine-learned potential, ±0.4 kcal/mol)

tautomer A: tautomer B | ΔH (A to B) (kcal/mol) | ΔG (A to B) (kcal/mol)
Nc1ncc([N+](=O)[O-])cn1: N=C1N=CC([N+](=O)[O-])C=N1 | 38.4 | 38.4
Nc1ncc([N+](=O)[O-])cn1: N=C1N=CC(=[N+]([O-])O)C=N1 | 37.0 | 37.2
Nc1ncc([N+](=O)[O-])cn1: N=c1ncc([N+](=O)[O-])c[nH]1 | 17.0 | 17.3
CCCOC(=O)NCS(C)(=O)=O: CCCOC(O)=NCS(C)(=O)=O | 16.2 | 17.1
O=C(O)CCCC1CC1: OC(O)=CCCC1CC1 | 24.8 | 25.3
O=NCCCC(=O)O: O=NCCC=C(O)O | 23.2 | 23.9
O=NCCCC(=O)O: O=C(O)CCC=NO | -15.7 | -15.2
O=NCCCC(=O)O: ON=CCC=C(O)O | 6.8 | 7.9
C=CCNC(=O)OCN: C=CCN=C(O)OCN | 18.7 | 19.0
CN(CN)C(=O)CS: CN(CN)C(O)=CS | 17.1 | 17.9
CN(CN)C(=O)CS: CN(CN)C(O)C=S | 27.0 | 28.5